Reaction energies (computed, isolated molecules, 298.15 K, ±0.03 eV)

reaction	type	heat of reaction (eV)
CP(C)(=O)CC1CC1 + C (methane) -> CC1CC1 (methylcyclopropane) + CP(C)(C)=O (trimethylphosphine oxide)	exchange of groups with methane	0.081
CP(C)(=O)CC1CC1 + [H][H] (hydrogen) -> CC(C)CP(C)(C)=O	opening of the three-membered ring with hydrogen	-1.616
CP(C)(=O)CC1CC1 + [H][H] (hydrogen) -> CCCCP(C)(C)=O	opening of the three-membered ring with hydrogen	-1.564
CP(C)(=O)CC1CC1 + ClCl (chlorine) -> CP(=O)(CCl)CC1CC1 + Cl (hydrogen chloride)	chlorination of a saturated carbon	-1.120
CP(C)(=O)CCC#N + ClCl (chlorine) -> CP(=O)(CCl)CCC#N + Cl (hydrogen chloride)	chlorination of a saturated carbon	-1.075
CP(C)(=O)CCC#N + O (water) -> CP(C)(=O)CCC(N)=O	addition of water to the C≡N bond	-0.905
CP(C)(=O)CCC#N + ClCl (chlorine) -> CP(C)(=O)C(Cl)CC#N + Cl (hydrogen chloride)	chlorination of a saturated carbon	-1.157
CP(C)(=O)CCC#N + C (methane) -> CC#N (acetonitrile) + CCP(C)(C)=O	exchange of groups with methane	0.063
CP(C)(=O)CCC(=O)O + CO (methanol) -> COC(=O)CCP(C)(C)=O + O (water)	esterification with methanol	-0.165
CP(C)(=O)CCC(=O)O + ClCl (chlorine) -> CP(=O)(CCl)CCC(=O)O + Cl (hydrogen chloride)	chlorination of a saturated carbon	-1.057
CP(C)(=O)CCC(=O)O + C (methane) -> CCC(=O)O (propionic acid) + CP(C)(C)=O (trimethylphosphine oxide)	exchange of groups with methane	0.117
CP(C)(=O)CCC(=O)O + CN (methylamine) -> CNC(=O)CCP(C)(C)=O + O (water)	condensation of the acid with methylamine	-0.359